## Calculated enthalpies of homolysis (isolated molecules, 298.15 K, machine-learned potential, ±0.02 eV)

### COC=COc1ccccc1

bond  radicals formed                           enthalpy of homolysis (eV)
C-O   [CH3] (methyl radical) + [O]C=COc1ccccc1  2.361
C-O   COC=C[O] + [c]1ccccc1 (phenyl radical)    3.039
C-O   [CH]=COC + [O]c1ccccc1 (phenoxy radical)  3.295
C-H   [CH2]OC=COc1ccccc1 + [H] (hydrogen atom)  4.262
C-O   C[O] (methoxy radical) + [CH]=COc1ccccc1  4.296
C-H   COC=[C]Oc1ccccc1 + [H] (hydrogen atom)    4.692
C-H   CO[C]=COc1ccccc1 + [H] (hydrogen atom)    4.780
C-H   COC=COc1c[c]ccc1 + [H] (hydrogen atom)    4.875
C-H   COC=COc1[c]cccc1 + [H] (hydrogen atom)    4.907
C-H   COC=COc1cc[c]cc1 + [H] (hydrogen atom)    4.927

### COC=CS

bond  radicals formed                     enthalpy of homolysis (eV)
C-O   [CH3] (methyl radical) + [O]C=CS    2.226
S-H   COC=C[S] + [H] (hydrogen atom)      3.269
C-S   [CH]=COC + [SH] (sulfanyl radical)  3.757
C-H   [CH2]OC=CS + [H] (hydrogen atom)    4.209
C-O   C[O] (methoxy radical) + [CH]=CS    4.332
C-H   COC=[C]S + [H] (hydrogen atom)      4.496
C-H   CO[C]=CS + [H] (hydrogen atom)      4.709